**Geometry (calculated, gas phase, Å, at the energy minimum)**

19
C6H11NS
H -1.6859 0.2523 -0.9100
H -0.4793 -1.7429 1.8440
C 0.2184 -0.9933 1.4647
H -0.8509 2.8385 -0.5418
H 0.0537 1.2492 -2.1161
C 0.1116 2.3372 -0.3892
N 0.2547 1.1022 -1.1342
C -0.5774 0.2298 0.9728
H 0.2560 -1.3820 -1.8856
H 0.9208 3.0275 -0.6175
H 1.7943 -0.9232 -0.0088
H -0.9474 -2.0280 -0.7626
H 1.2215 -2.5661 0.3097
H 0.9061 -0.7393 2.2689
C -0.1361 -1.3046 -0.8722
S 0.2537 1.8106 1.3320
C 0.9146 -1.5264 0.2130
H -1.5742 0.2575 1.4062
C -0.6541 0.1010 -0.5734

Structure: C1C[C@@H]2NCS[C@@H]2C1